Computed geometry (gas phase, Å, at the energy minimum):

**CO/C=C/C(=O)CSC, C6H10O2S**

19
CO/C=C/C(=O)CSC
H 1.782 -1.312 -2.014
C 0.048 0.831 0.035
H 1.154 1.440 1.720
C 1.109 -0.092 -0.397
H -2.350 3.406 1.607
C -1.816 2.660 1.029
C 0.449 -3.122 -0.179
H 1.364 -3.535 -0.597
H -2.393 1.736 0.987
C 0.854 -0.856 -1.677
H -1.641 3.028 0.017
C 0.241 1.552 1.152
S -0.410 -2.120 -1.404
H -0.226 -3.933 0.085
O 2.133 -0.284 0.235
H 0.455 -0.202 -2.452
H 0.682 -2.542 0.711
O -0.583 2.447 1.701
H -0.850 0.898 -0.560

Rotational constants (GHz): 2.428, 0.664, 0.596

**CO/C=C\C(=O)C[Si](C)(C)C, C8H16O2Si**

27
CO/C=C\C(=O)C[Si](C)(C)C
H 1.052 0.491 -1.176
H 0.076 -3.313 0.372
H 1.611 2.400 2.127
H 1.557 -1.176 -1.569
H -1.520 0.644 0.848
C -1.480 -0.444 0.911
O 0.655 2.148 0.321
H -0.380 3.733 -0.381
H 2.548 0.245 2.277
C 1.429 1.689 1.326
H -0.388 3.588 1.390
H -1.713 0.386 -2.227
H -0.224 -3.497 -1.352
C 1.860 -0.670 0.450
C 1.959 0.459 1.397
C 0.219 3.492 0.490
H -1.190 -1.092 -3.035
Si -0.684 -1.183 -0.608
H -0.930 -0.709 1.815
H -2.672 -1.087 -2.081
H -2.500 -0.817 1.020
O 2.396 -1.727 0.752
C -0.600 -3.036 -0.437
C 1.085 -0.537 -0.821
H -1.584 -3.459 -0.226
C -1.653 -0.699 -2.129
H 1.071 4.169 0.546

Rotational constants (GHz): 1.173, 0.696, 0.518